Calculated reaction thermochemistry (isolated molecules, 298.15 K, machine-learned potential, ±3 kJ/mol):

reaction	heat of reaction (kJ/mol)
C=CCC=CO[Si](C)(C)C + methane (C) ⇌ ethylene (C=C) + CCC=CO[Si](C)(C)C	21.5
C=CCC=CO[Si](C)(C)C + 1,3-butadiene (C=CC=C) ⇌ C[Si](C)(C)OC=CCC1CC=CCC1	-170.4
C=CCC=CO[Si](C)(C)C + hydrogen bromide (Br) ⇌ CC(Br)CC=CO[Si](C)(C)C	-86.5
C=CCC=CO[Si](C)(C)C + hydrogen bromide (Br) ⇌ C=CCC(Br)CO[Si](C)(C)C	-65.5
C=CCC=CO[Si](C)(C)C + hydrogen chloride (Cl) ⇌ C=CCC(Cl)CO[Si](C)(C)C	-57.2
C=CCC=CO[Si](C)(C)C + 1,3-butadiene (C=CC=C) ⇌ C=CCC1CC=CCC1O[Si](C)(C)C	-167.4
C=CCC=CO[Si](C)(C)C + hydrogen ([H][H]) ⇌ C=CCCCO[Si](C)(C)C	-110.5
C=CCC=CO[Si](C)(C)C + chlorine (ClCl) ⇌ C=CCC=CO[Si](C)(C)CCl + hydrogen chloride (Cl)	-104.6